Geometry, computed (gas phase, Å, at the energy minimum)

CC(=O)NCCN(/C=C/c1ccoc1)[C@@]1(F)SCC[C@H]1C(N)=O, C15H20FN3O3S

43
CC(=O)NCCN(/C=C/c1ccoc1)[C@@]1(F)SCC[C@H]1C(N)=O C15H20FN3O3S
N 1.98 1.31 -2.17
O -4.22 1.88 3.74
C -3.29 1.76 2.77
C -4.16 0.75 4.49
C -0.65 -0.35 -3.97
H 2.86 -0.84 2.40
C -2.64 0.56 2.86
N 2.73 -0.57 1.44
C -1.98 0.39 -3.86
H 0.24 -1.59 0.96
S -2.50 0.27 -2.12
C -1.57 0.30 0.67
H 4.83 -1.83 2.14
H 2.38 2.23 -2.08
H 1.07 0.56 1.95
C 3.67 -0.91 0.54
H 2.49 0.52 -1.78
H -0.07 0.02 -4.81
H -2.75 -0.07 -4.48
H -2.38 0.88 0.23
H 1.12 -1.24 -0.52
H 4.93 -2.62 0.55
H -0.84 -0.58 2.45
C -3.21 -0.09 4.00
C -1.59 0.04 1.99
N -0.57 -0.05 -0.23
H -0.83 -1.42 -4.11
F -1.09 -1.86 -1.56
H -1.87 1.44 -4.10
O 0.05 2.23 -2.88
C 0.10 -0.16 -2.65
H 5.76 -1.10 0.83
O 3.57 -0.63 -0.65
H -2.96 -1.06 4.39
H 0.90 -0.90 -2.56
C -0.94 -0.44 -1.56
C 0.69 1.24 -2.56
H -4.85 0.69 5.31
C 1.53 0.15 1.05
H 1.80 0.97 0.40
C 4.87 -1.66 1.07
H -3.18 2.59 2.10
C 0.57 -0.78 0.30

Rotational constants (GHz): 0.263, 0.169, 0.117

CC(=O)NCCN(/C=C\c1ccoc1)[C@@]1(F)SCC[C@H]1C(N)=O, C15H20FN3O3S

43
CC(=O)NCCN(/C=C\c1ccoc1)[C@@]1(F)SCC[C@H]1C(N)=O C15H20FN3O3S
C 0.90 1.77 0.85
H 2.04 3.62 1.09
H -1.79 0.65 1.59
C 1.00 0.42 1.57
H -3.81 -0.60 -0.07
C 0.90 -3.09 0.81
H -4.08 1.72 -2.42
C -3.20 1.28 -0.54
H -5.07 0.62 -1.44
H 3.78 1.94 0.87
N 0.43 2.40 -1.43
C 0.92 -4.34 -1.36
H -2.24 -1.05 1.60
H 1.77 -1.18 -1.37
N -3.11 0.10 0.09
N 0.50 -0.70 0.87
C 1.57 -2.83 -2.77
O 1.21 -4.14 -2.67
C 1.51 -2.20 -1.58
C -0.74 -0.54 0.11
H -0.91 -1.47 -0.43
O 2.32 1.22 -1.03
H -0.12 2.13 0.94
C 1.88 2.67 1.62
H -4.96 2.34 -1.03
H 0.63 2.38 -2.42
H 1.45 2.89 2.59
H 0.68 -1.96 2.58
C 3.18 1.90 1.78
C 0.70 -1.95 1.49
S 2.72 0.17 2.08
F 0.23 0.62 2.77
H -0.62 0.23 -0.64
H 3.76 2.27 2.62
H 0.96 -4.00 1.38
H 0.62 -5.34 -1.09
C 1.07 -3.20 -0.63
C -1.98 -0.21 0.95
H -0.51 2.58 -1.13
O -2.35 2.16 -0.41
C 1.29 1.73 -0.62
C -4.41 1.49 -1.41
H 1.86 -2.50 -3.76

Rotational constants (GHz): 0.254, 0.221, 0.159

C/N=C\[N+](=O)[O-], C2H4N2O2

10
C/N=C\[N+](=O)[O-] C2H4N2O2
C -0.55 1.29 0.42
H -0.33 2.34 0.55
N 0.10 -1.34 -0.73
O 0.73 -2.01 -1.54
H -1.32 1.01 1.14
H 1.85 -1.11 0.44
H -0.94 1.10 -0.58
N 0.65 0.54 0.73
C 0.93 -0.58 0.25
O -1.12 -1.25 -0.67

Rotational constants (GHz): 8.030, 2.833, 2.243

FC(F)(F)O[C@@H]1C=CCC[C@@H]1Oc1ccccc1, C13H13F3O2

31
FC(F)(F)O[C@@H]1C=CCC[C@@H]1Oc1ccccc1 C13H13F3O2
H 1.25 -0.44 1.61
C 2.45 -0.66 -1.57
F -2.49 -1.97 -2.31
H 0.21 1.23 1.07
H -0.21 3.01 -0.65
C 3.74 -2.02 -0.06
F -0.74 -2.35 -1.12
H 2.24 -0.28 -2.56
F -2.67 -2.41 -0.21
C -2.44 0.45 1.25
C 1.63 -0.25 -0.51
H -0.86 -0.94 0.83
C -1.33 -0.06 0.38
H -1.57 2.05 -1.24
H 4.12 -1.84 -2.16
C -0.97 2.29 -0.36
C 1.87 -0.73 0.77
H -1.24 3.33 1.52
C -2.67 1.76 1.42
H -2.52 3.60 0.37
H 3.10 -1.98 1.99
C 2.93 -1.61 0.99
C -0.29 1.02 0.12
H -3.48 2.07 2.06
H -3.07 -0.28 1.73
O 0.65 0.63 -0.86
C -1.86 2.84 0.76
O -1.88 -0.45 -0.91
C -1.94 -1.77 -1.13
H 4.56 -2.71 0.12
C 3.50 -1.53 -1.34

Rotational constants (GHz): 0.560, 0.336, 0.253

FC(F)(F)O[C@@H]1C=CCC[C@H]1Oc1ccccc1, C13H13F3O2

31
FC(F)(F)O[C@@H]1C=CCC[C@H]1Oc1ccccc1 C13H13F3O2
C 2.46 0.03 -0.08
H -4.12 3.20 -0.52
F -0.33 -1.31 -2.90
F 1.42 -0.21 -3.44
C -1.32 0.79 0.63
C -1.70 1.86 1.45
H -1.20 1.99 2.40
H -0.57 -1.60 -0.16
O 1.49 -1.51 -1.64
F 1.41 -2.36 -3.62
H 2.72 -1.89 2.56
C -1.94 0.59 -0.60
C 0.97 -1.96 1.30
C 1.17 -0.45 -0.68
C 2.84 -0.30 1.15
C -2.71 2.72 1.03
H -3.00 3.54 1.67
O -0.33 -0.00 1.15
H -1.66 -0.22 -1.25
C -3.33 2.53 -0.19
C 0.22 -1.04 0.35
C -2.95 1.47 -1.00
C 2.05 -1.19 2.06
H 1.42 -2.75 0.70
H 3.08 0.66 -0.70
H 0.26 -2.42 1.99
H 1.59 -0.58 2.84
H -3.42 1.31 -1.96
H 3.77 0.10 1.53
C 1.01 -1.34 -2.87
H 0.68 0.36 -1.21

Rotational constants (GHz): 0.552, 0.324, 0.231

C[C@@H](CC(F)(F)F)OC(=O)Cc1cccs1, C10H11F3O2S

27
C[C@@H](CC(F)(F)F)OC(=O)Cc1cccs1 C10H11F3O2S
C 2.71 -0.24 2.00
H -2.74 0.52 -0.49
C -2.45 0.09 -1.44
O 1.54 -0.76 -1.58
H 0.90 0.39 4.75
H 3.51 -0.76 1.48
S 0.74 1.29 2.49
H -3.21 -0.63 -1.74
C -2.48 1.19 -2.48
H 2.92 -1.12 4.02
C -1.22 -1.86 -0.46
H -1.89 -2.57 -0.91
C -1.11 -0.61 -1.32
H -0.24 -2.32 -0.36
C 2.39 -0.44 3.37
H -1.59 -1.60 0.53
H -0.71 -0.86 -2.30
F -2.11 0.74 -3.68
C 1.90 0.67 1.38
C 1.34 0.33 3.77
F -3.73 1.67 -2.61
F -1.69 2.22 -2.17
C 1.09 0.11 -0.88
O -0.22 0.33 -0.69
H 2.93 1.05 -0.44
H 1.51 2.08 -0.18
C 1.91 1.08 -0.06

Rotational constants (GHz): 0.942, 0.232, 0.220